**Vibrations of CO[C@H]1CC[C@H](C(F)F)CC1, C8H14F2O, computed (isolated molecules, harmonic)**

Harmonic vibrations (cm^-1): 56, 74, 84, 147, 181, 212, 225, 271, 286, 380, 422, 437, 476, 483, 505, 582, 601, 803, 817, 911, 919, 954, 992, 1009, 1053, 1075, 1089, 1105, 1129, 1151, 1154, 1182, 1184, 1194, 1231, 1244, 1268, 1292, 1315, 1327, 1345, 1354, 1382, 1393, 1398, 1402, 1417, 1448, 1481, 1489, 1495, 1503, 1503, 1512, 1519, 2950, 3000, 3011, 3013, 3035, 3038, 3042, 3061, 3076, 3092, 3099, 3099, 3101, 3138
Zero-point energy: 569.5 kJ/mol
Entropy at 298.15 K (vibrations below 60 cm^-1 counted as 60): 434.6 J/(mol K)
Rotational constants (GHz): 2.854, 0.504, 0.446